Proton affinities, computed (gas phase, 298.15 K, machine-learned potential, ±0.5 kcal/mol):

C=CCCNC(=O)C(N)Cl:

| ion formed | atom | proton affinity (kcal/mol) |
| --- | --- | --- |
| C=CCCNC(=[OH+])C(N)Cl | O | 216.4 |
| C=CCCNC(=O)C([NH3+])Cl | N | 213.0 |

CCCC(N)CC#N:

| ion formed | atom | proton affinity (kcal/mol) |
| --- | --- | --- |
| CCCC([NH3+])CC#N | N | 214.0 |
| CCCC(N)CC#[NH+] | N | 195.4 |

OCc1cscc1O:

| ion formed | atom | proton affinity (kcal/mol) |
| --- | --- | --- |
| Oc1cscc1C[OH2+] | O | 195.1 |

C[Si](C)(C)CC(=O)OP(=O)(O)O:

| ion formed | atom | proton affinity (kcal/mol) |
| --- | --- | --- |
| C[Si](C)(C)CC(=[OH+])OP(=O)(O)O | O | 205.3 |
| C[Si](C)(C)CC(=O)OP(O)(O)=[OH+] | O | 205.3 |

Nc1cc2cccc(Br)c2[nH]1:

| ion formed | atom | proton affinity (kcal/mol) |
| --- | --- | --- |
| [NH3+]c1cc2cccc(Br)c2[nH]1 | N | 202.3 |

c1noc2c1CCNC2:

| ion formed | atom | proton affinity (kcal/mol) |
| --- | --- | --- |
| c1noc2c1CC[NH2+]C2 | N | 215.6 |
| c1[nH+]oc2c1CCNC2 | N | 211.6 |

CC(C)CC(N)CS:

| ion formed | atom | proton affinity (kcal/mol) |
| --- | --- | --- |
| CC(C)CC([NH3+])CS | N | 223.6 |

CCCC(=O)c1cccc(F)c1:

| ion formed | atom | proton affinity (kcal/mol) |
| --- | --- | --- |
| CCCC(=[OH+])c1cccc(F)c1 | O | 204.3 |

C=CC(C=C)OC=Cc1cccs1:

| ion formed | atom | proton affinity (kcal/mol) |
| --- | --- | --- |
| C=CC(C=C)[OH+]C=Cc1cccs1 | O | 195.6 |

CSC1CN(C)CCO1:

| ion formed | atom | proton affinity (kcal/mol) |
| --- | --- | --- |
| CSC1C[NH+](C)CCO1 | N | 224.5 |
| C[SH+]C1CN(C)CCO1 | S | 208.7 |
| CSC1CN(C)CC[OH+]1 | O | 199.4 |

CC(C)C=C(C1CC1)S(C)=O:

| ion formed | atom | proton affinity (kcal/mol) |
| --- | --- | --- |
| CC(C)C=C(C1CC1)S(C)=[OH+] | O | 219.1 |